## Computed dissociation curves of O=C(O)NBr and acetone, CC(C)=O, H···O (gas phase, molecules kept rigid in the shapes that they have in contact, zero with the same shapes far apart, from a machine-learned potential, ±0.1 kcal/mol)

distance (Å): energy (kcal/mol)
1.30: -3.3
1.50: -10.6
1.70: -12.1
1.90: -11.3
2.10: -9.8
2.40: -7.4
2.70: -5.4
3.20: -3.3
3.70: -2.1
4.70: -0.9
5.70: -0.5
7.70: -0.2